# Calculated proton affinities of COC(=O)C1C2C=CC21 (isolated molecules, 298.15 K, from a machine-learned potential, ±0.5 kcal/mol)

ion formed             atom  proton affinity (kcal/mol)
COC(=[OH+])C1C2C=CC21  O     203.3